**Calculated acidities of O=C1OC(c2ccccc2)CC1Br (gas phase, 298.15 K, ±0.6 kcal/mol)**

ion formed	atom	deprotonation enthalpy (kcal/mol)
O=C1OC(c2ccccc2)C[C-]1Br	C	355.5